## Conformers of OB(O)c1ncc(CO/C=N\c2cc3ccccc3cn2)s1, calculated (gas phase, atoms numbered as in the SMILES, hydrogens last, ±0.1 kcal/mol)

{"conformer": "1", "shape": "H23-O1-B2-O3 -180°; O1-B2-O3-H24 0°; O1-B2-C4-N5 0°; C6-C7-C8-O9 -97°; C7-C8-O9-C10 -84°", "delta_e_kcal_per_mol": 0.00}
{"conformer": "2", "shape": "H23-O1-B2-O3 180°; O1-B2-O3-H24 0°; O1-B2-C4-N5 0°; C6-C7-C8-O9 -2°; C7-C8-O9-C10 -146°", "delta_e_kcal_per_mol": 1.25}
{"conformer": "3", "shape": "H23-O1-B2-O3 -179°; O1-B2-O3-H24 179°; O1-B2-C4-N5 -2°; C6-C7-C8-O9 -127°; C7-C8-O9-C10 73°", "delta_e_kcal_per_mol": 1.99}
{"conformer": "4", "shape": "H23-O1-B2-O3 0°; O1-B2-O3-H24 0°; O1-B2-C4-N5 -1°; C6-C7-C8-O9 -10°; C7-C8-O9-C10 -79°", "delta_e_kcal_per_mol": 5.55}
{"conformer": "5", "shape": "H23-O1-B2-O3 -1°; O1-B2-O3-H24 0°; O1-B2-C4-N5 -1°; C6-C7-C8-O9 -8°; C7-C8-O9-C10 -173°", "delta_e_kcal_per_mol": 8.48}